Geometry (computed, gas phase, Å, at the energy minimum)

15
C5H6N2O2
H 0.80 2.10 0.00
O -2.28 -1.64 -2.27
H -1.93 0.10 -0.34
O -0.07 -1.55 -2.59
C 1.20 0.63 1.50
N -0.01 -1.40 2.63
C -1.20 -1.20 -1.98
H 1.42 1.39 2.26
C -1.03 -0.19 -0.88
H 2.14 0.30 1.07
H -0.66 1.53 0.84
C 0.30 1.23 0.42
C 0.55 -0.51 2.15
H 0.64 -1.05 -2.16
N 0.14 0.26 -0.65
SMILES: N#CCC/N=C/C(=O)O